Geometry and vibrations, computed (gas phase, Å, at the energy minimum):

C/N=C(\S)C[C@@H]1CO1, C5H9NOS:

17
C5H9NOS
C -1.626 -1.977 -1.793
N -1.445 -0.683 -1.161
C -0.290 -0.387 -0.727
S 1.105 -1.483 -0.870
C -0.053 0.949 -0.075
C 0.348 0.842 1.370
C 1.204 1.851 1.986
O 1.733 0.570 1.628
H -1.092 -2.015 -2.745
H -2.682 -2.140 -1.982
H -1.248 -2.789 -1.163
H 1.932 -0.726 -0.140
H -0.987 1.505 -0.154
H 0.727 1.490 -0.614
H -0.328 0.285 2.010
H 1.561 2.674 1.380
H 1.141 2.033 3.050

Frequencies (harmonic, cm-1): 52, 87, 100, 145, 243, 286, 302, 342, 376, 453, 535, 579, 669, 790, 869, 916, 943, 970, 1051, 1090, 1100, 1112, 1144, 1162, 1178, 1206, 1266, 1287, 1319, 1434, 1450, 1462, 1491, 1512, 1533, 1690, 2699, 3007, 3048, 3071, 3111, 3118, 3139, 3145, 3215
Zero-point energy: 85.3 kcal/mol
Entropy at 298.15 K (vibrations below 60 cm^-1 counted as 60): 395.2 J/(mol K)
Rotational constants (GHz): 3.558, 1.013, 0.839

C/N=C(/S)CC=O, C4H7NOS:

14
C4H7NOS
C -1.020 0.620 -1.444
N 0.364 0.846 -1.064
C 0.909 0.121 -0.180
S 2.579 0.430 0.309
C 0.282 -1.022 0.598
C -0.594 -0.474 1.701
O -1.766 -0.732 1.814
H -1.050 0.410 -2.512
H -1.572 1.544 -1.280
H -1.525 -0.182 -0.906
H 2.720 1.515 -0.461
H 1.075 -1.616 1.057
H -0.312 -1.666 -0.044
H -0.090 0.205 2.411

Frequencies (harmonic, cm-1): 48, 69, 98, 194, 239, 290, 324, 359, 448, 489, 589, 728, 802, 893, 964, 1049, 1083, 1119, 1130, 1172, 1222, 1291, 1419, 1443, 1470, 1501, 1519, 1693, 1779, 2707, 2947, 3035, 3056, 3113, 3116, 3136
Zero-point energy: 66.5 kcal/mol
Entropy at 298.15 K (vibrations below 60 cm^-1 counted as 60): 384.7 J/(mol K)
Rotational constants (GHz): 2.916, 1.553, 1.091

C/N=C(\S)CC=O, C4H7NOS:

14
C4H7NOS
C 0.174 2.051 1.281
N -0.624 1.005 0.667
C -0.034 -0.057 0.306
S 1.716 -0.311 0.510
C -0.807 -1.171 -0.354
C -0.392 -1.294 -1.800
O 0.272 -2.206 -2.228
H -0.453 2.916 1.471
H 1.003 2.348 0.633
H 0.594 1.707 2.230
H 1.748 -1.497 -0.110
H -0.623 -2.121 0.145
H -1.861 -0.903 -0.295
H -0.712 -0.468 -2.457

Frequencies (harmonic, cm-1): 49, 59, 89, 175, 238, 297, 328, 348, 480, 538, 589, 620, 882, 922, 971, 1051, 1083, 1106, 1118, 1193, 1238, 1293, 1413, 1435, 1467, 1491, 1513, 1686, 1776, 2702, 2954, 3008, 3067, 3073, 3137, 3144
Zero-point energy: 66.5 kcal/mol
Entropy at 298.15 K (vibrations below 60 cm^-1 counted as 60): 386.0 J/(mol K)
Rotational constants (GHz): 3.802, 1.410, 1.119